## Conformers, calculated (gas phase, atoms numbered as in the SMILES, hydrogens last, from a machine-learned potential, ±0.4 kJ/mol)

### C[P@@](CC(C)(C)C)/C(Cc1nnon1)=N/OC(N)=O

{"conformer": "1", "shape": "C1-P2-C3-C4 -100°; P2-C3-C4-C5 175°; C1-P2-C8-C9 -174°; P2-C8-C9-C10 122°; C8-C9-C10-N11 -35°", "energy_above_the_lowest_kj_per_mol": 0.0}
{"conformer": "2", "shape": "C1-P2-C3-C4 -159°; P2-C3-C4-C5 65°; C1-P2-C8-C9 72°; P2-C8-C9-C10 25°; C8-C9-C10-N11 74°", "energy_above_the_lowest_kj_per_mol": 1.9}
{"conformer": "3", "shape": "C1-P2-C3-C4 -99°; P2-C3-C4-C5 -66°; C1-P2-C8-C9 -169°; P2-C8-C9-C10 101°; C8-C9-C10-N11 32°", "energy_above_the_lowest_kj_per_mol": 2.5}
{"conformer": "4", "shape": "C1-P2-C3-C4 -101°; P2-C3-C4-C5 55°; C1-P2-C8-C9 -176°; P2-C8-C9-C10 124°; C8-C9-C10-N11 108°", "energy_above_the_lowest_kj_per_mol": 3.5}
{"conformer": "5", "shape": "C1-P2-C3-C4 -173°; P2-C3-C4-C5 -179°; C1-P2-C8-C9 -49°; P2-C8-C9-C10 115°; C8-C9-C10-N11 -38°", "energy_above_the_lowest_kj_per_mol": 5.3}

### ClCNc1ccccc1

{"conformer": "1", "shape": "Cl1-C2-N3-C4 68°; C2-N3-C4-C5 -172°", "energy_above_the_lowest_kj_per_mol": 0.0}
{"conformer": "2", "shape": "Cl1-C2-N3-C4 174°; C2-N3-C4-C5 -164°", "energy_above_the_lowest_kj_per_mol": 20.8}

### FC(F)(F)c1ncccc1Cc1ccccc1

{"conformer": "1", "shape": "F1-C2-C5-N6 116°; C9-C10-C11-C12 -8°; C10-C11-C12-C13 96°", "energy_above_the_lowest_kj_per_mol": 0.0}
{"conformer": "2", "shape": "F1-C2-C5-N6 -1°; C9-C10-C11-C12 59°; C10-C11-C12-C13 69°", "energy_above_the_lowest_kj_per_mol": 0.5}
{"conformer": "3", "shape": "F1-C2-C5-N6 129°; C9-C10-C11-C12 -86°; C10-C11-C12-C13 3°", "energy_above_the_lowest_kj_per_mol": 3.7}
{"conformer": "4", "shape": "F1-C2-C5-N6 144°; C9-C10-C11-C12 108°; C10-C11-C12-C13 -52°", "energy_above_the_lowest_kj_per_mol": 6.0}